Calculated positions (Å), a relaxed molecule. Atoms in the order of the SMILES, hydrogens last

C=C(C)CN(C=O)C[N+](=O)[O-]

{"atoms": ["C", "C", "C", "C", "N", "C", "O", "C", "N", "O", "O", "H", "H", "H", "H", "H", "H", "H", "H", "H", "H"],
 "positions": [[-1.199, 1.929, 1.019], [-0.94, 1.205, -0.07], [-2.004, 0.735, -1.015], [0.475, 0.822, -0.409], [0.655, -0.625, -0.44], [1.213, -1.256, -1.52], [1.502, -2.43, -1.549], [0.486, -1.365, 0.747], [1.701, -1.277, 1.666], [2.658, -0.619, 1.304], [1.597, -1.881, 2.718], [-2.209, 2.229, 1.268], [-0.406, 2.249, 1.68], [-2.012, -0.354, -1.085], [-1.819, 1.115, -2.021], [-2.988, 1.067, -0.696], [0.733, 1.19, -1.404], [1.174, 1.264, 0.302], [1.352, -0.58, -2.374], [0.378, -2.423, 0.531], [-0.339, -0.994, 1.348]]}

Angles: C1–C2–C3 123°, C1–C2–C4 120°, C3–C2–C4 116°, C2–C4–N5 112°, C4–N5–C6 122°, C4–N5–C8 119°, C6–N5–C8 118°, N5–C6–O7 124°, N5–C8–N9 112°, C8–N9–O10 119°, C8–N9–O11 115°, O10–N9–O11 126°